**Effects of one substituent (calculated, isolated molecules, 298.15 K, machine-learned potential, ±0.02 eV)**

Bond dissociation enthalpy

substituent: molecule; product; bond dissociation enthalpy (eV)
- ethyl: CCC#CCC; [CH2]C + [C]#CCC; 5.359
- 2-hydroxyethyl: CCC#CCCO; [CH2]C + [C]#CCCO; 5.371
- methoxymethyl: CCC#CCOC; [CH2]C + [C]#CCOC; 5.377
- H: C#CCC; [C]#C + [CH2]C; 5.405
- carboxymethyl: CCC#CCC(=O)O; [CH2]C + [C]#CCC(=O)O; 5.423

substituent: molecule; product; bond dissociation enthalpy (eV)
- methylthio: CSCOC(=O)NCS; CSCO[C]=O + [NH]CS; 4.377
- methoxy: COCOC(=O)NCS; COCO[C]=O + [NH]CS; 4.391
- fluoro: O=C(NCS)OCF; O=[C]OCF + [NH]CS; 4.443
- trifluoromethyl: O=C(NCS)OCC(F)(F)F; O=[C]OCC(F)(F)F + [NH]CS; 4.482
- acetyl: CC(=O)COC(=O)NCS; CC(=O)CO[C]=O + [NH]CS; 4.484

Hydrolysis of the C(=O)-N bond with O

substituent: molecule; product; reaction enthalpy (eV)
- ethyl: C=Cc1cccc(NC(=O)CCC)c1; C=Cc1cccc(N)c1 + CCCC(=O)O; 0.087
- tert-butyl: C=Cc1cccc(NC(=O)CC(C)(C)C)c1; C=Cc1cccc(N)c1 + CC(C)(C)CC(=O)O; 0.102
- aminomethyl: C=Cc1cccc(NC(=O)CCN)c1; C=Cc1cccc(N)c1 + NCCC(=O)O; 0.167
- carboxy: C=Cc1cccc(NC(=O)CC(=O)O)c1; C=Cc1cccc(N)c1 + O=C(O)CC(=O)O; 0.243
- dimethylamino: C=Cc1cccc(NC(=O)CN(C)C)c1; C=Cc1cccc(N)c1 + CN(C)CC(=O)O; 0.243